Geometry and vibrations of CC(C)(CCN)n1cccn1, C8H15N3 (computed, isolated molecules, Å, at the energy minimum)

26
C8H15N3
C 0.2492 1.5881 1.6550
C -0.1700 0.3807 0.8224
C -0.7879 -0.6791 1.7225
C -1.1465 0.8245 -0.2698
C -1.5966 -0.2768 -1.2142
N -2.4057 0.3129 -2.2808
N 1.0337 -0.1692 0.1773
C 1.6357 -1.3670 0.3588
C 2.7309 -1.4015 -0.4786
C 2.7050 -0.1606 -1.1332
N 1.6765 0.5834 -0.7334
H -0.6265 2.0384 2.1215
H 0.7335 2.3274 1.0212
H 0.9467 1.2869 2.4363
H -0.1113 -0.9496 2.5325
H -1.0539 -1.5799 1.1724
H -1.6949 -0.2705 2.1651
H -2.0211 1.2704 0.2069
H -0.6573 1.6061 -0.8532
H -2.2249 -0.9947 -0.6858
H -0.7180 -0.8181 -1.5830
H -2.7439 -0.4079 -2.9037
H -1.8289 0.9282 -2.8408
H 1.2573 -2.0953 1.0512
H 3.4365 -2.2039 -0.5925
H 3.3824 0.2273 -1.8743

Frequencies (harmonic, cm-1): 43, 63, 81, 152, 191, 238, 257, 258, 310, 340, 346, 356, 365, 487, 534, 612, 635, 689, 756, 787, 844, 869, 872, 895, 932, 949, 961, 977, 992, 1037, 1067, 1073, 1105, 1114, 1149, 1195, 1221, 1234, 1269, 1283, 1323, 1354, 1357, 1372, 1404, 1423, 1442, 1444, 1470, 1480, 1494, 1499, 1509, 1526, 1526, 1550, 1660, 2995, 3040, 3045, 3050, 3068, 3101, 3118, 3124, 3132, 3140, 3251, 3271, 3290, 3499, 3585
Zero-point energy: 6.266 eV
Entropy at 298.15 K (vibrations below 60 cm^-1 counted as 60): 438.6 J/(mol K)
Rotational constants (GHz): 1.455, 0.883, 0.717